## Reaction energies, computed (gas phase, 298.15 K, machine-learned potential, ±2 kJ/mol)

| reaction | ΔH (kJ/mol) |
| --- | --- |
| O=C(CCl)NCBr + ClCl -> O=C(NCBr)C(Cl)Cl + Cl | -96 |
| O=C(CCl)NCBr + O -> NCBr + O=C(O)CCl | 21 |
| O=C(CCl)NCBr + C -> CCCl + O=CNCBr | 32 |
| O=C(CCl)NCBr + Cl -> O=C(CCl)NCCl + Br | 9 |
| O=C(CCl)NCC(F)(F)F + ClCl -> O=C(CCl)NC(Cl)C(F)(F)F + Cl | -106 |
| O=C(CCl)NCC(F)(F)F + C -> CCNC(=O)CCl + FC(F)F | 27 |
| O=C(CCl)NCC(F)(F)F + O -> O=C(CO)NCC(F)(F)F + Cl | 17 |
| O=C(CCl)NCC(F)(F)F + C -> CC(=O)NCC(F)(F)F + CCl | 10 |
| O=C(CCl)NCC1CC1 + O -> NCC1CC1 + O=C(O)CCl | 45 |
| O=C(CCl)NCC1CC1 + [H][H] -> CCCCNC(=O)CCl | -151 |
| O=C(CCl)NCC1CC1 + ClCl -> O=C(CCl)NCC1(Cl)CC1 + Cl | -129 |
| O=C(CCl)NCC1CC1 + O -> O=C(CO)NCC1CC1 + Cl | 17 |
| O=C(CCl)NCCO + O -> NCCO + O=C(O)CCl | 41 |
| O=C(CCl)NCCO + ClCl -> O=C(CCl)NC(Cl)CO + Cl | -131 |
| O=C(CCl)NCCO -> O=CCNC(=O)CCl + [H][H] | 78 |
| O=C(CCl)NCCO + C -> CC(=O)NCCO + CCl | 11 |
| O=C(CCl)NCF + ClCl -> O=C(NCF)C(Cl)Cl + Cl | -96 |
| O=C(CCl)NCF + ClCl -> O=C(CCl)NC(F)Cl + Cl | -120 |
| O=C(CCl)NCF + C -> CCCl + O=CNCF | 28 |
| O=C(CCl)NCF + O -> NCF + O=C(O)CCl | 18 |
| O=C(CCl)NCO -> O=CNC(=O)CCl + [H][H] | 49 |
| O=C(CCl)NCO + ClCl -> O=C(NCO)C(Cl)Cl + Cl | -96 |
| O=C(CCl)NCO + ClCl -> O=C(CCl)NC(O)Cl + Cl | -129 |
| O=C(CCl)NCO + C -> CCCl + O=CNCO | 29 |
| O=C(CCl)NCS + O -> NCS + O=C(O)CCl | 38 |
| O=C(CCl)NCS + ClCl -> O=C(NCS)C(Cl)Cl + Cl | -96 |
| O=C(CCl)NCS + ClCl -> O=C(CCl)NC(S)Cl + Cl | -109 |
| O=C(CCl)NCS + C -> CCCl + O=CNCS | 29 |
| O=C(CCl)NC[N+](=O)[O-] + O -> O=C(CO)NC[N+](=O)[O-] + Cl | 15 |
| O=C(CCl)NC[N+](=O)[O-] + 3 [H][H] -> NCNC(=O)CCl + 2 O | -450 |
| O=C(CCl)NC[N+](=O)[O-] + ClCl -> O=C(NC[N+](=O)[O-])C(Cl)Cl + Cl | -95 |
| O=C(CCl)NC[N+](=O)[O-] + O -> NC[N+](=O)[O-] + O=C(O)CCl | 28 |